## Computed isomers (gas phase, 298.15 K)

### C11H8ClFN4O2S (±0.3 kcal/mol)

{"isomer": "Cn1c(F)nc2c(C(=O)C/C=C/Cl)nnc(C(=O)S)c21", "enthalpy_above_the_lowest_of_these_kcal_per_mol": 0.7}
{"isomer": "Cn1c(F)nc2c(C(=O)C/C=C\\Cl)nnc(C(=O)S)c21", "enthalpy_above_the_lowest_of_these_kcal_per_mol": 0.0}

### C12H12N2O (±0.7 kcal/mol)

{"isomer": "Cc1c(C#N)cc(CCO)c(C#N)c1C", "enthalpy_above_the_lowest_of_these_kcal_per_mol": 7.9}
{"isomer": "CC(=O)c1ccc2nc(C3CC3)[nH]c2c1", "enthalpy_above_the_lowest_of_these_kcal_per_mol": 6.9}
{"isomer": "Oc1ccccc1CCc1ncccn1", "enthalpy_above_the_lowest_of_these_kcal_per_mol": 0.0}
{"isomer": "C=Cc1cc(-c2ccc(OC)cc2)n[nH]1", "enthalpy_above_the_lowest_of_these_kcal_per_mol": 32.5}

### C13H21BN6O3 (±0.3 kcal/mol)

{"isomer": "CO[C@@H]1N[C@H](NNB(O)O)C[C@H]1CNc1cc(C#N)ccc1N", "enthalpy_above_the_lowest_of_these_kcal_per_mol": 5.6}
{"isomer": "CO[C@@H]1N[C@@H](NNB(O)O)C[C@H]1CNc1cc(C#N)ccc1N", "enthalpy_above_the_lowest_of_these_kcal_per_mol": 2.1}
{"isomer": "CO[C@@H]1N[C@@H](NNB(O)O)C[C@@H]1CNc1cc(C#N)ccc1N", "enthalpy_above_the_lowest_of_these_kcal_per_mol": 1.8}
{"isomer": "CO[C@@H]1N[C@H](NNB(O)O)C[C@@H]1CNc1cc(C#N)ccc1N", "enthalpy_above_the_lowest_of_these_kcal_per_mol": 0.0}

### C17H21NOS (±0.9 kcal/mol)

{"isomer": "C#C[C@@]1(C#C[C@@H]2CCC[C@H]2SC(N)=O)C[C@@H]2[C@@H](C)[C@@H]2C1", "enthalpy_above_the_lowest_of_these_kcal_per_mol": 68.1}
{"isomer": "c1nc2c(c3coc(CC[C@@H]4CCCSC4)c13)CCC2", "enthalpy_above_the_lowest_of_these_kcal_per_mol": 0.0}
{"isomer": "C#C[C@@H]1SCC[C@H]2[C@@H](CC(=O)c3ccc[nH]3)CCC[C@H]21", "enthalpy_above_the_lowest_of_these_kcal_per_mol": 18.7}

### C11H12FNO2 (±0.7 kcal/mol)

{"isomer": "CC(=O)NCO/C=C\\c1ccc(F)cc1", "enthalpy_above_the_lowest_of_these_kcal_per_mol": 11.3}
{"isomer": "N#C[C@@](O)(CCO)Cc1ccc(F)cc1", "enthalpy_above_the_lowest_of_these_kcal_per_mol": 12.0}
{"isomer": "CC(=O)C[C@@H](Cc1ccc(F)cc1)N=O", "enthalpy_above_the_lowest_of_these_kcal_per_mol": 53.2}
{"isomer": "O=C(CCF)O/N=C/Cc1ccccc1", "enthalpy_above_the_lowest_of_these_kcal_per_mol": 38.0}
{"isomer": "C/N=C(/CCC(=O)O)c1ccc(F)cc1", "enthalpy_above_the_lowest_of_these_kcal_per_mol": 0.0}
{"isomer": "O=[N+]([O-])c1ccc([C@@H]2CC[C@H]2CF)cc1", "enthalpy_above_the_lowest_of_these_kcal_per_mol": 79.8}
{"isomer": "C/N=C(/Cc1ccc(F)cc1)OC(C)=O", "enthalpy_above_the_lowest_of_these_kcal_per_mol": 4.8}
{"isomer": "C/N=C(/COC(C)=O)c1ccc(F)cc1", "enthalpy_above_the_lowest_of_these_kcal_per_mol": 10.8}

### C6H9ClN2O2 (±0.2 kcal/mol)

{"isomer": "NC[C@@H]1C(=O)NC(=O)[C@H]1CCl", "enthalpy_above_the_lowest_of_these_kcal_per_mol": 0.0}
{"isomer": "NC[C@@H]1C(=O)NC(=O)[C@@H]1CCl", "enthalpy_above_the_lowest_of_these_kcal_per_mol": 1.9}

### C11H18S2 (±0.2 kcal/mol)

{"isomer": "C[C@@H]1CC[C@@H]2[C@@H]3CCS[C@@H]3S[C@@H]2C1", "enthalpy_above_the_lowest_of_these_kcal_per_mol": 4.3}
{"isomer": "C[C@@H]1CC[C@H]2[C@@H]3CCS[C@@H]3S[C@@H]2C1", "enthalpy_above_the_lowest_of_these_kcal_per_mol": 0.0}
{"isomer": "C[C@@H]1CC[C@@H]2[C@H]3CCS[C@@H]3S[C@@H]2C1", "enthalpy_above_the_lowest_of_these_kcal_per_mol": 8.4}
{"isomer": "C[C@@H]1CC[C@@H]2[C@@H]3CCS[C@@H]3S[C@H]2C1", "enthalpy_above_the_lowest_of_these_kcal_per_mol": 2.6}

### C9H17NO3 (±0.6 kcal/mol)

{"isomer": "CO[C@@]12CCCCN[C@@H]1O[C@@H](O)C2", "enthalpy_above_the_lowest_of_these_kcal_per_mol": 0.0}
{"isomer": "O=[N+]([O-])[C@@H]1CCC[C@H](CCO)CC1", "enthalpy_above_the_lowest_of_these_kcal_per_mol": 46.7}